Calculated tautomeric equilibria (gas phase, 298.15 K, ±0.6 kcal/mol)

| tautomer A | tautomer B | ΔH (A to B) (kcal/mol) | ΔG (A to B) (kcal/mol) | B at equilibrium (%) |
| --- | --- | --- | --- | --- |
| C=C(O)NC1CC=C(O)C(C(C)(C)C)C1 | CC(=O)NC1CCC(=O)C(C(C)(C)C)C1 | -35.4 | -36.5 | >99 |
| C=C(O)NC1CCC(=O)C(C(C)(C)C)C1 | CC(=O)NC1CCC(=O)C(C(C)(C)C)C1 | -24.7 | -25.6 | >99 |
| CC(O)=NC1CCC(=O)C(C(C)(C)C)C1 | CC(=O)NC1CCC(=O)C(C(C)(C)C)C1 | -12.8 | -13.1 | >99 |
| C=C(O)NC1CCC(O)=C(C(C)(C)C)C1 | CC(=O)NC1CCC(=O)C(C(C)(C)C)C1 | -36.5 | -37.8 | >99 |
| CC(=O)C1=C(O)CCC(N=C(C)O)C1 | CC(=O)NC1CCC(=O)C(C(C)=O)C1 | -9.0 | -9.8 | >99 |
| CC(=O)C1CC(N=C(C)O)CC=C1O | CC(=O)NC1CCC(=O)C(C(C)=O)C1 | -19.1 | -20.5 | >99 |
| CC(O)=NC1CC=C(O)C(=C(C)O)C1 | CC(=O)NC1CCC(=O)C(C(C)=O)C1 | -27.0 | -27.0 | >99 |
| C=C(O)NC1CC=C(O)C(C(=C)O)C1 | CC(=O)NC1CCC(=O)C(C(C)=O)C1 | -47.2 | -48.9 | >99 |
| CC(O)=NC1CC=C(O)C(C(C)C)C1 | CC(=O)NC1CCC(=O)C(C(C)C)C1 | -22.4 | -22.7 | >99 |
| CC(O)=NC1CCC(O)=C(C(C)C)C1 | CC(=O)NC1CCC(=O)C(C(C)C)C1 | -21.4 | -21.5 | >99 |
| CC(=O)NC1CC=C(O)C(C(C)C)C1 | CC(=O)NC1CCC(=O)C(C(C)C)C1 | -9.6 | -9.6 | >99 |
| CC(=O)NC1CCC(O)=C(C(C)C)C1 | CC(=O)NC1CCC(=O)C(C(C)C)C1 | -8.7 | -8.4 | >99 |
| CC(O)=NC1CC=C(O)C(Cc2ccccc2)C1 | CC(=O)NC1CCC(=O)C(Cc2ccccc2)C1 | -21.7 | -23.4 | >99 |
| C=C(O)NC1CC=C(O)C(Cc2ccccc2)C1 | CC(=O)NC1CCC(=O)C(Cc2ccccc2)C1 | -35.0 | -36.4 | >99 |
| CC(O)=NC1CCC(O)=C(Cc2ccccc2)C1 | CC(=O)NC1CCC(=O)C(Cc2ccccc2)C1 | -21.2 | -21.9 | >99 |
| CC(=O)NC1CCC(O)=C(Cc2ccccc2)C1 | CC(=O)NC1CCC(=O)C(Cc2ccccc2)C1 | -7.7 | -8.3 | >99 |
| C=C(O)NC1CC=C(O)C(Cl)C1 | CC(=O)NC1CCC(=O)C(Cl)C1 | -32.3 | -32.9 | >99 |
| CC(O)=NC1CCC(=O)C(Cl)C1 | CC(=O)NC1CCC(=O)C(Cl)C1 | -14.3 | -14.8 | >99 |
| C=C(O)NC1CCC(=O)C(Cl)C1 | CC(=O)NC1CCC(=O)C(Cl)C1 | -25.9 | -26.4 | >99 |
| CC(=O)NC1CCC(O)=C(Cl)C1 | CC(=O)NC1CCC(=O)C(Cl)C1 | -4.4 | -4.3 | >99 |
| CC(O)=NC1CC=C(O)C(N(C)C)C1 | CC(=O)NC1CCC(=O)C(N(C)C)C1 | -17.2 | -18.1 | >99 |
| CC(=O)NC1CC=C(O)C(N(C)C)C1 | CC(=O)NC1CCC(=O)C(N(C)C)C1 | -4.1 | -4.9 | >99 |
| C=C(O)NC1CCC(=O)C(N(C)C)C1 | CC(=O)NC1CCC(=O)C(N(C)C)C1 | -24.6 | -25.5 | >99 |
| CC(O)=NC1CCC(O)=C(N(C)C)C1 | CC(=O)NC1CCC(=O)C(N(C)C)C1 | -16.1 | -16.6 | >99 |
| C=C(O)NC1CCC(=O)C(N)C1 | CC(=O)NC1CCC(=O)C(N)C1 | -25.2 | -26.3 | >99 |
| CC(=O)NC1CCC(O)C(=N)C1 | CC(=O)NC1CCC(=O)C(N)C1 | -3.3 | -4.1 | >99 |
| CC(=O)NC1C=C(N)C(O)CC1 | CC(=O)NC1CCC(=O)C(N)C1 | -7.7 | -8.1 | >99 |
| CC(O)=NC1CCC(O)C(=N)C1 | CC(=O)NC1CCC(=O)C(N)C1 | -17.5 | -19.0 | >99 |
| C=C(O)NC1CCC(O)=C(OC(C)=O)C1 | CC(=O)NC1CCC(=O)C(OC(C)=O)C1 | -33.3 | -34.2 | >99 |
| C=C(O)OC1CC(N=C(C)O)CCC1=O | CC(=O)NC1CCC(=O)C(OC(C)=O)C1 | -39.6 | -40.5 | >99 |
| CC(=O)NC1CCC(O)=C(OC(C)=O)C1 | CC(=O)NC1CCC(=O)C(OC(C)=O)C1 | -8.9 | -8.5 | >99 |
| CC(=O)OC1=C(O)CCC(N=C(C)O)C1 | CC(=O)NC1CCC(=O)C(OC(C)=O)C1 | -21.4 | -21.5 | >99 |